**Conformers, calculated (isolated molecules, atoms numbered as in the SMILES, hydrogens last, from a machine-learned potential, ±0.4 kJ/mol)**

NCC(F)(F)S[C@@H]1CCOCN1:

| conformer | shape | relative energy (kJ/mol) |
| --- | --- | --- |
| 1 | H13-N1-C2-C3 59°; N1-C2-C3-F4 55°; C2-C3-S6-C7 163°; C3-S6-C7-C8 52°; S6 on C7 equatorial | 0.0 |
| 2 | H13-N1-C2-C3 60°; N1-C2-C3-F4 -60°; C2-C3-S6-C7 164°; C3-S6-C7-C8 52°; S6 on C7 equatorial | 0.6 |
| 3 | H13-N1-C2-C3 58°; N1-C2-C3-F4 -57°; C2-C3-S6-C7 -177°; C3-S6-C7-C8 -82°; S6 on C7 equatorial | 3.0 |
| 4 | H13-N1-C2-C3 -55°; N1-C2-C3-F4 60°; C2-C3-S6-C7 -174°; C3-S6-C7-C8 -76°; S6 on C7 equatorial | 3.9 |
| 5 | H13-N1-C2-C3 -75°; N1-C2-C3-F4 -62°; C2-C3-S6-C7 -76°; C3-S6-C7-C8 -158°; S6 on C7 equatorial | 5.0 |

CN(C)CNC(=O)COc1ccccc1:

| conformer | shape | relative energy (kJ/mol) |
| --- | --- | --- |
| 1 | C1-N2-C4-N5 60°; N2-C4-N5-C6 96°; C4-N5-C6-O7 5°; N5-C6-C8-O9 21°; C6-C8-O9-C10 72° | 0.0 |
| 2 | C1-N2-C4-N5 -70°; N2-C4-N5-C6 115°; C4-N5-C6-O7 4°; N5-C6-C8-O9 24°; C6-C8-O9-C10 75° | 5.3 |
| 3 | C1-N2-C4-N5 167°; N2-C4-N5-C6 137°; C4-N5-C6-O7 6°; N5-C6-C8-O9 29°; C6-C8-O9-C10 70° | 5.6 |
| 4 | C1-N2-C4-N5 70°; N2-C4-N5-C6 -109°; C4-N5-C6-O7 -1°; N5-C6-C8-O9 16°; C6-C8-O9-C10 78° | 7.4 |
| 5 | C1-N2-C4-N5 -69°; N2-C4-N5-C6 109°; C4-N5-C6-O7 3°; N5-C6-C8-O9 4°; C6-C8-O9-C10 179° | 7.9 |

NNc1ncnc(C(F)(F)F)n1:

| conformer | shape | relative energy (kJ/mol) |
| --- | --- | --- |
| 1 | H13-N1-N2-C3 56°; N1-N2-C3-N4 -180°; N6-C7-C8-F9 176° | 0.0 |
| 2 | H13-N1-N2-C3 -56°; N1-N2-C3-N4 179°; N6-C7-C8-F9 155° | 0.1 |
| 3 | H13-N1-N2-C3 -55°; N1-N2-C3-N4 -1°; N6-C7-C8-F9 66° | 0.5 |
| 4 | H13-N1-N2-C3 117°; N1-N2-C3-N4 -178°; N6-C7-C8-F9 26° | 18.9 |

C[C@@H]1OCC[C@@H]1CO[C@@H](S)C(C)(C)c1ccc(/C=N\O)nn1:

| conformer | shape | relative energy (kJ/mol) |
| --- | --- | --- |
| 1 | C5-C6-C7-O8 -60°; C6-C7-O8-C9 157°; C7-O8-C9-S10 66°; O8-C9-S10-H35 56°; O8-C9-C11-C12 -65° | 0.0 |
| 2 | C5-C6-C7-O8 -179°; C6-C7-O8-C9 176°; C7-O8-C9-S10 72°; O8-C9-S10-H35 -106°; O8-C9-C11-C12 174°; hydrogen bond O20-H···N21 1.74 Å | 1.7 |
| 3 | C5-C6-C7-O8 -54°; C6-C7-O8-C9 176°; C7-O8-C9-S10 74°; O8-C9-S10-H35 -106°; O8-C9-C11-C12 -64°; hydrogen bond O20-H···N21 1.74 Å | 3.3 |
| 4 | C5-C6-C7-O8 65°; C6-C7-O8-C9 83°; C7-O8-C9-S10 78°; O8-C9-S10-H35 -145°; O8-C9-C11-C12 64° | 14.6 |
| 5 | C5-C6-C7-O8 65°; C6-C7-O8-C9 176°; C7-O8-C9-S10 69°; O8-C9-S10-H35 -87°; O8-C9-C11-C12 165°; hydrogen bond O20-H···N21 1.74 Å | 15.0 |

C[C@@H]1OCC[C@@H]1CO[C@H](S)C(C)(C)c1ccc(/C=N/O)nn1:

| conformer | shape | relative energy (kJ/mol) |
| --- | --- | --- |
| 1 | C5-C6-C7-O8 170°; C6-C7-O8-C9 -176°; C7-O8-C9-S10 -74°; O8-C9-S10-H35 -55°; O8-C9-C11-C12 63° | 0.0 |
| 2 | C5-C6-C7-O8 172°; C6-C7-O8-C9 -83°; C7-O8-C9-S10 -81°; O8-C9-S10-H35 145°; O8-C9-C11-C12 59° | 0.5 |
| 3 | C5-C6-C7-O8 -180°; C6-C7-O8-C9 -174°; C7-O8-C9-S10 -75°; O8-C9-S10-H35 -56°; O8-C9-C11-C12 -174° | 0.6 |
| 4 | C5-C6-C7-O8 -179°; C6-C7-O8-C9 -179°; C7-O8-C9-S10 -76°; O8-C9-S10-H35 143°; O8-C9-C11-C12 -64° | 3.1 |
| 5 | C5-C6-C7-O8 63°; C6-C7-O8-C9 178°; C7-O8-C9-S10 -76°; O8-C9-S10-H35 -53°; O8-C9-C11-C12 -61° | 5.2 |

C[C@@H]1OCC[C@H]1CO[C@@H](S)C(C)(C)c1ccc(/C=N\O)nn1:

| conformer | shape | relative energy (kJ/mol) |
| --- | --- | --- |
| 1 | C5-C6-C7-O8 67°; C6-C7-O8-C9 -172°; C7-O8-C9-S10 75°; O8-C9-S10-H35 80°; O8-C9-C11-C12 69°; hydrogen bond O20-H···N21 1.74 Å | 0.0 |
| 2 | C5-C6-C7-O8 54°; C6-C7-O8-C9 -179°; C7-O8-C9-S10 75°; O8-C9-S10-H35 54°; O8-C9-C11-C12 60°; hydrogen bond O20-H···N21 1.74 Å | 1.2 |
| 3 | C5-C6-C7-O8 -63°; C6-C7-O8-C9 -179°; C7-O8-C9-S10 77°; O8-C9-S10-H35 -142°; O8-C9-C11-C12 64° | 6.6 |
| 4 | C5-C6-C7-O8 -60°; C6-C7-O8-C9 170°; C7-O8-C9-S10 77°; O8-C9-S10-H35 57°; O8-C9-C11-C12 -66° | 9.2 |
| 5 | C5-C6-C7-O8 -63°; C6-C7-O8-C9 -73°; C7-O8-C9-S10 102°; O8-C9-S10-H35 51°; O8-C9-C11-C12 -59°; hydrogen bond O20-H···N21 1.74 Å | 12.6 |